## Heats of reaction (calculated, isolated molecules, 298.15 K, ±0.6 kcal/mol)

reaction: type, heat of reaction (kcal/mol), Gibbs energy of reaction (kcal/mol), log10 K
CC(CC1CC1)C(N)=O + C = CC(C)CC1CC1 + NC=O: exchange of groups with methane, 9.0, 6.9, -5.1